## Computed bond strengths (isolated molecules, 298.15 K, machine-learned potential, ±2 kJ/mol)

### CC(=O)CCC(CC(F)(F)F)OC(C)=O

| bond | radicals formed | bond dissociation enthalpy (kJ/mol) |
| --- | --- | --- |
| C-C | [CH3] + CC(=O)OC(CC[C]=O)CC(F)(F)F | 364 |
| C-C | C[C]=O + [CH2]CC(CC(F)(F)F)OC(C)=O | 358 |
| C-C | [CH2]C(C)=O + [CH2]C(CC(F)(F)F)OC(C)=O | 366 |
| C-C | [CH2]CC(C)=O + CC(=O)O[CH]CC(F)(F)F | 380 |
| C-C | CC(=O)CC[CH]OC(C)=O + [CH2]C(F)(F)F | 388 |
| C-C | [CH2]C(CCC(C)=O)OC(C)=O + F[C](F)F | 423 |
| C-F | CC(=O)CCC(C[C](F)F)OC(C)=O + [F] | 532 |
| C-O | CC(=O)CC[CH]CC(F)(F)F + CC([O])=O | 375 |
| C-O | CC(=O)CCC([O])CC(F)(F)F + C[C]=O | 425 |
| C-C | CC(=O)CCC(CC(F)(F)F)O[C]=O + [CH3] | 398 |
| C-H | [CH2]C(=O)CCC(CC(F)(F)F)OC(C)=O + [H] | 412 |
| C-H | CC(=O)[CH]CC(CC(F)(F)F)OC(C)=O + [H] | 390 |
| C-H | CC(=O)C[CH]C(CC(F)(F)F)OC(C)=O + [H] | 419 |
| C-H | CC(=O)CC[C](CC(F)(F)F)OC(C)=O + [H] | 415 |
| C-H | CC(=O)CCC([CH]C(F)(F)F)OC(C)=O + [H] | 432 |
| C-H | [CH2]C(=O)OC(CCC(C)=O)CC(F)(F)F + [H] | 413 |

### CC(=O)CCC(CC(N)=O)C(C)=O

| bond | radicals formed | bond dissociation enthalpy (kJ/mol) |
| --- | --- | --- |
| C-C | [CH3] + CC(=O)C(CC[C]=O)CC(N)=O | 357 |
| C-C | C[C]=O + [CH2]CC(CC(N)=O)C(C)=O | 356 |
| C-C | [CH2]C(C)=O + [CH2]C(CC(N)=O)C(C)=O | 354 |
| C-C | [CH2]CC(C)=O + CC(=O)[CH]CC(N)=O | 338 |
| C-C | CC(=O)[CH]CCC(C)=O + [CH2]C(N)=O | 332 |
| C-C | [CH2]C(CCC(C)=O)C(C)=O + N[C]=O | 372 |
| C-N | CC(=O)CCC(C[C]=O)C(C)=O + [NH2] | 416 |
| C-C | CC(=O)CC[CH]CC(N)=O + C[C]=O | 339 |
| C-C | CC(=O)CCC([C]=O)CC(N)=O + [CH3] | 361 |
| C-H | [CH2]C(=O)CCC(CC(N)=O)C(C)=O + [H] | 415 |
| C-H | CC(=O)[CH]CC(CC(N)=O)C(C)=O + [H] | 387 |
| C-H | CC(=O)C[CH]C(CC(N)=O)C(C)=O + [H] | 413 |
| C-H | CC(=O)CC[C](CC(N)=O)C(C)=O + [H] | 370 |
| C-H | CC(=O)CCC([CH]C(N)=O)C(C)=O + [H] | 391 |
| N-H | CC(=O)CCC(CC([NH])=O)C(C)=O + [H] | 468 |
| C-H | [CH2]C(=O)C(CCC(C)=O)CC(N)=O + [H] | 400 |

### CC(=O)CCC(CC1CC1)C(F)(F)F

| bond | radicals formed | bond dissociation enthalpy (kJ/mol) |
| --- | --- | --- |
| C-C | [CH3] + O=[C]CCC(CC1CC1)C(F)(F)F | 356 |
| C-C | C[C]=O + [CH2]CC(CC1CC1)C(F)(F)F | 350 |
| C-C | [CH2]C(C)=O + [CH2]C(CC1CC1)C(F)(F)F | 351 |
| C-C | [CH2]CC(C)=O + FC(F)(F)[CH]CC1CC1 | 374 |
| C-C | CC(=O)CC[CH]C(F)(F)F + [CH2]C1CC1 | 361 |
| C-C | [CH2]C(CCC(C)=O)C(F)(F)F + [CH]1CC1 | 412 |
| C-C | CC(=O)CC[CH]CC1CC1 + F[C](F)F | 416 |
| C-F | CC(=O)CCC(CC1CC1)[C](F)F + [F] | 530 |
| C-H | [CH2]C(=O)CCC(CC1CC1)C(F)(F)F + [H] | 404 |
| C-H | CC(=O)[CH]CC(CC1CC1)C(F)(F)F + [H] | 382 |
| C-H | CC(=O)C[CH]C(CC1CC1)C(F)(F)F + [H] | 414 |
| C-H | CC(=O)CC[C](CC1CC1)C(F)(F)F + [H] | 407 |
| C-H | CC(=O)CCC([CH]C1CC1)C(F)(F)F + [H] | 399 |
| C-H | CC(=O)CCC(C[C]1CC1)C(F)(F)F + [H] | 440 |
| C-H | CC(=O)CCC(CC1[CH]C1)C(F)(F)F + [H] | 453 |

### CC(=O)CCC(Cl)CF

| bond | radicals formed | bond dissociation enthalpy (kJ/mol) |
| --- | --- | --- |
| C-C | [CH3] + O=[C]CCC(Cl)CF | 357 |
| C-C | C[C]=O + [CH2]CC(Cl)CF | 354 |
| C-C | [CH2]C(C)=O + [CH2]C(Cl)CF | 359 |
| C-C | [CH2]CC(C)=O + FC[CH]Cl | 375 |
| C-Cl | CC(=O)CC[CH]CF + [Cl] | 354 |
| C-C | CC(=O)CC[CH]Cl + [CH2]F | 375 |
| C-F | [CH2]C(Cl)CCC(C)=O + [F] | 465 |
| C-H | [CH2]C(=O)CCC(Cl)CF + [H] | 403 |
| C-H | CC(=O)[CH]CC(Cl)CF + [H] | 389 |
| C-H | CC(=O)C[CH]C(Cl)CF + [H] | 418 |
| C-H | CC(=O)CC[C](Cl)CF + [H] | 402 |
| C-H | CC(=O)CCC(Cl)[CH]F + [H] | 413 |

### CC(=O)CCC(N)CN

| bond | radicals formed | bond dissociation enthalpy (kJ/mol) |
| --- | --- | --- |
| C-C | [CH3] + NCC(N)CC[C]=O | 358 |
| C-C | C[C]=O + [CH2]CC(N)CN | 355 |
| C-C | [CH2]C(C)=O + [CH2]C(N)CN | 358 |
| C-C | [CH2]CC(C)=O + N[CH]CN | 348 |
| C-N | CC(=O)CC[CH]CN + [NH2] | 370 |
| C-C | CC(=O)CC[CH]N + [CH2]N | 321 |
| C-N | [CH2]C(N)CCC(C)=O + [NH2] | 364 |
| C-H | [CH2]C(=O)CCC(N)CN + [H] | 406 |
| C-H | CC(=O)[CH]CC(N)CN + [H] | 380 |
| C-H | CC(=O)C[CH]C(N)CN + [H] | 418 |
| C-H | CC(=O)CC[C](N)CN + [H] | 392 |
| N-H | CC(=O)CCC([NH])CN + [H] | 418 |
| C-H | CC(=O)CCC(N)[CH]N + [H] | 388 |
| N-H | CC(=O)CCC(N)C[NH] + [H] | 423 |

### CC(=O)NC(CCC#N)CCc1ccccc1

| bond | radicals formed | bond dissociation enthalpy (kJ/mol) |
| --- | --- | --- |
| C-C | [CH3] + N#CCCC(CCc1ccccc1)N[C]=O | 371 |
| C-N | C[C]=O + N#CCCC([NH])CCc1ccccc1 | 408 |
| C-N | CC([NH])=O + N#CCC[CH]CCc1ccccc1 | 401 |
| C-C | CC(=O)N[CH]CCc1ccccc1 + [CH2]CC#N | 362 |
| C-C | [CH2]C(CCc1ccccc1)NC(C)=O + [CH2]C#N | 352 |
| C-C | [CH2]CC(CCc1ccccc1)NC(C)=O + [C]#N | 510 |
| C-C | CC(=O)N[CH]CCC#N + [CH2]Cc1ccccc1 | 354 |
| C-C | [CH2]C(CCC#N)NC(C)=O + [CH2]c1ccccc1 | 326 |
| C-C | [CH2]CC(CCC#N)NC(C)=O + [c]1ccccc1 | 433 |
| C-H | [CH2]C(=O)NC(CCC#N)CCc1ccccc1 + [H] | 413 |
| N-H | CC(=O)[N]C(CCC#N)CCc1ccccc1 + [H] | 449 |
| C-H | CC(=O)N[C](CCC#N)CCc1ccccc1 + [H] | 382 |
| C-H | CC(=O)NC([CH]CC#N)CCc1ccccc1 + [H] | 422 |
| C-H | CC(=O)NC(C[CH]C#N)CCc1ccccc1 + [H] | 389 |
| C-H | CC(=O)NC([CH]Cc1ccccc1)CCC#N + [H] | 416 |
| C-H | CC(=O)NC(C[CH]c1ccccc1)CCC#N + [H] | 374 |
| C-H | CC(=O)NC(CCC#N)CCc1[c]cccc1 + [H] | 470 |
| C-H | CC(=O)NC(CCC#N)CCc1c[c]ccc1 + [H] | 471 |
| C-H | CC(=O)NC(CCC#N)CCc1cc[c]cc1 + [H] | 472 |